**Proton affinities (computed, gas phase, 298.15 K, ±0.7 kcal/mol)**

Cc1ncncn1:

| ion formed | atom | proton affinity (kcal/mol) |
| --- | --- | --- |
| Cc1nc[nH+]cn1 | N | 206.9 |
| Cc1ncnc[nH+]1 | N | 206.9 |

Cc1ncnnc1C(=O)Nc1cc(Cl)ccc1Br:

| ion formed | atom | proton affinity (kcal/mol) |
| --- | --- | --- |
| Cc1ncn[nH+]c1C(=O)Nc1cc(Cl)ccc1Br | N | 208.9 |
| Cc1nc[nH+]nc1C(=O)Nc1cc(Cl)ccc1Br | N | 208.8 |
| Cc1ncnnc1C(=[OH+])Nc1cc(Cl)ccc1Br | O | 205.4 |
| Cc1[nH+]cnnc1C(=O)Nc1cc(Cl)ccc1Br | N | 202.8 |

Cc1ncnnc1NCc1c(N)nsc1S(=O)(=O)C1CC(C)C1:

| ion formed | atom | proton affinity (kcal/mol) |
| --- | --- | --- |
| Cc1ncn[nH+]c1NCc1c(N)nsc1S(=O)(=O)C1CC(C)C1 | N | 228.3 |
| Cc1nc[nH+]nc1NCc1c(N)nsc1S(=O)(=O)C1CC(C)C1 | N | 224.7 |
| Cc1ncnnc1NCc1c(N)[nH+]sc1S(=O)(=O)C1CC(C)C1 | N | 220.6 |
| Cc1[nH+]cnnc1NCc1c(N)nsc1S(=O)(=O)C1CC(C)C1 | N | 214.8 |
| Cc1ncnnc1[NH2+]Cc1c(N)nsc1S(=O)(=O)C1CC(C)C1 | N | 210.8 |

Cc1ncnnc1S(=O)(=O)c1ccncc1OCCC=O:

| ion formed | atom | proton affinity (kcal/mol) |
| --- | --- | --- |
| Cc1ncnnc1S(=O)(=O)c1cc[nH+]cc1OCCC=O | N | 222.9 |
| Cc1ncn[nH+]c1S(=O)(=O)c1ccncc1OCCC=O | N | 219.4 |
| Cc1nc[nH+]nc1S(=O)(=O)c1ccncc1OCCC=O | N | 217.0 |
| Cc1[nH+]cnnc1S(=O)(=O)c1ccncc1OCCC=O | N | 209.0 |
| Cc1ncnnc1S(=O)(=[OH+])c1ccncc1OCCC=O | O | 206.5 |
| Cc1ncnnc1S(=O)(=O)c1ccncc1OCCC=[OH+] | O | 206.1 |
| Cc1ncnnc1S(=O)(=O)c1ccncc1[OH+]CCC=O | O | 196.9 |

Cc1ncoc1C(=O)OCN(C)C:

| ion formed | atom | proton affinity (kcal/mol) |
| --- | --- | --- |
| Cc1[nH+]coc1C(=O)OCN(C)C | N | 213.9 |

Cc1ncoc1C(C#N)=CC1(O)CCCc2sc(O)nc21:

| ion formed | atom | proton affinity (kcal/mol) |
| --- | --- | --- |
| Cc1ncoc1C(C#N)=CC1(O)CCCc2sc(O)[nH+]c21 | N | 221.4 |
| Cc1[nH+]coc1C(C#N)=CC1(O)CCCc2sc(O)nc21 | N | 214.4 |
| Cc1ncoc1C(C#[NH+])=CC1(O)CCCc2sc(O)nc21 | N | 199.4 |
| Cc1ncoc1C(C#N)=CC1([OH2+])CCCc2sc(O)nc21 | O | 197.5 |